# Bond dissociation enthalpies (calculated, gas phase, 298.15 K, some bonds left out, machine-learned potential, ±0.8 kcal/mol)

## O=C(O)C(=Nc1ncsn1)c1cc2c(cc1[N+](=O)[O-])CC2C(F)F

bond	radicals formed	bond dissociation enthalpy (kcal/mol)
C-C	O=[C]O + O=[N+]([O-])c1cc2c(cc1[C]=Nc1ncsn1)C(C(F)F)C2	86.5
C-C	O=C(O)C(=Nc1ncsn1)c1cc2c(cc1[N+](=O)[O-])C[CH]2 + F[CH]F	87.0
C-H	O=C(O)C(=Nc1ncsn1)c1cc2c(cc1[N+](=O)[O-])[CH]C2C(F)F + [H]	93.5
C-H	O=C(O)C(=Nc1ncsn1)c1cc2c(cc1[N+](=O)[O-])C[C]2C(F)F + [H]	93.9
C-N	[N]=C(C(=O)O)c1cc2c(cc1[N+](=O)[O-])CC2C(F)F + [c]1ncsn1	97.0
C-H	O=C(O)C(=Nc1ncsn1)c1cc2c(cc1[N+](=O)[O-])CC2[C](F)F + [H]	101.3
C-C	O=C(O)[C]=Nc1ncsn1 + O=[N+]([O-])c1[c]cc2c(c1)CC2C(F)F	107.2
C-H	O=C(O)C(=Nc1n[c]sn1)c1cc2c(cc1[N+](=O)[O-])CC2C(F)F + [H]	112.9
C-H	O=C(O)C(=Nc1ncsn1)c1[c]c2c(cc1[N+](=O)[O-])CC2C(F)F + [H]	114.8
C-H	O=C(O)C(=Nc1ncsn1)c1cc2c([c]c1[N+](=O)[O-])CC2C(F)F + [H]	115.5
C-F	O=C(O)C(=Nc1ncsn1)c1cc2c(cc1[N+](=O)[O-])CC2[CH]F + [F]	120.0

## O=C(O)C(=O)c1ccc2cc[nH]c2c1Cl

bond	radicals formed	bond dissociation enthalpy (kcal/mol)
C-C	O=[C]O + O=[C]c1ccc2cc[nH]c2c1Cl	77.6
C-Cl	O=C(O)C(=O)c1[c]c2[nH]ccc2cc1 + [Cl]	92.5
N-H	O=C(O)C(=O)c1ccc2c(c1Cl)[N]C=C2 + [H]	97.0
C-C	O=[C]C(=O)O + Clc1[c]ccc2cc[nH]c12	99.7
C-O	O=[C]C(=O)c1ccc2cc[nH]c2c1Cl + [OH]	103.6
C-H	O=C(O)C(=O)c1[c]cc2cc[nH]c2c1Cl + [H]	112.5
C-H	O=C(O)C(=O)c1c[c]c2cc[nH]c2c1Cl + [H]	114.2
C-H	O=C(O)C(=O)c1ccc2c[c][nH]c2c1Cl + [H]	119.6
C-H	O=C(O)C(=O)c1ccc2[c]c[nH]c2c1Cl + [H]	120.5

## O=C(O)C(C#Cc1cc2[nH]cnc2nn1)c1cccnc1

bond	radicals formed	bond dissociation enthalpy (kcal/mol)
C-C	O=[C]O + C(#Cc1cc2[nH]cnc2nn1)[CH]c1cccnc1	65.4
C-H	O=C(O)[C](C#Cc1cc2[nH]cnc2nn1)c1cccnc1 + [H]	76.2
C-C	O=C(O)[CH]C#Cc1cc2[nH]cnc2nn1 + [c]1cccnc1	83.5
N-H	O=C(O)C(C#Cc1cc2c(nn1)N=C[N]2)c1cccnc1 + [H]	102.8
C-C	O=C(O)[CH]c1cccnc1 + [C]#Cc1cc2[nH]cnc2nn1	106.7
C-H	O=C(O)C(C#Cc1cc2[nH]cnc2nn1)c1[c]nccc1 + [H]	107.3
C-H	O=C(O)C(C#Cc1cc2[nH]cnc2nn1)c1cc[c]nc1 + [H]	107.9
C-O	O=[C]C(C#Cc1cc2[nH]cnc2nn1)c1cccnc1 + [OH]	108.8
O-H	[O]C(=O)C(C#Cc1cc2[nH]cnc2nn1)c1cccnc1 + [H]	109.4
C-H	O=C(O)C(C#Cc1[c]c2[nH]cnc2nn1)c1cccnc1 + [H]	111.5
C-H	O=C(O)C(C#Cc1cc2[nH]cnc2nn1)c1[c]ccnc1 + [H]	113.3
C-H	O=C(O)C(C#Cc1cc2[nH]cnc2nn1)c1c[c]cnc1 + [H]	113.3
C-H	O=C(O)C(C#Cc1cc2[nH][c]nc2nn1)c1cccnc1 + [H]	115.9
C-C	[C]#CC(C(=O)O)c1cccnc1 + [c]1cc2[nH]cnc2nn1	136.5

## O=C(O)C(CC(F)(F)F)Oc1cc(NC(=O)C2(F)CCCN2)[nH]n1

bond	radicals formed	bond dissociation enthalpy (kcal/mol)
C-O	O=C(O)[CH]CC(F)(F)F + [O]c1cc(NC(=O)C2(F)CCCN2)[nH]n1	59.9
C-C	O=C(O)[CH]Oc1cc(NC(=O)C2(F)CCCN2)[nH]n1 + [CH2]C(F)(F)F	83.5
C-N	[NH]c1cc(OC(CC(F)(F)F)C(=O)O)n[nH]1 + O=[C]C1(F)CCCN1	86.8
C-C	O=[C]O + O=C(Nc1cc(O[CH]CC(F)(F)F)n[nH]1)C1(F)CCCN1	88.0
C-C	O=[C]Nc1cc(OC(CC(F)(F)F)C(=O)O)n[nH]1 + F[C]1CCCN1	91.5
C-H	O=C(O)C(CC(F)(F)F)Oc1cc(NC(=O)C2(F)CC[CH]N2)[nH]n1 + [H]	93.9
C-H	O=C(O)[C](CC(F)(F)F)Oc1cc(NC(=O)C2(F)CCCN2)[nH]n1 + [H]	94.4
N-H	O=C(O)C(CC(F)(F)F)Oc1cc([N]C(=O)C2(F)CCCN2)[nH]n1 + [H]	97.5
C-H	O=C(O)C(CC(F)(F)F)Oc1cc(NC(=O)C2(F)C[CH]CN2)[nH]n1 + [H]	99.9
N-H	O=C(O)C(CC(F)(F)F)OC1=N[N]C(NC(=O)C2(F)CCCN2)=C1 + [H]	100.0
N-H	O=C(O)C(CC(F)(F)F)Oc1cc(NC(=O)C2(F)CCC[N]2)[nH]n1 + [H]	100.5
C-H	O=C(O)C(CC(F)(F)F)Oc1cc(NC(=O)C2(F)[CH]CCN2)[nH]n1 + [H]	100.6
C-C	[CH2]C(Oc1cc(NC(=O)C2(F)CCCN2)[nH]n1)C(=O)O + F[C](F)F	101.8
C-H	O=C(O)C([CH]C(F)(F)F)Oc1cc(NC(=O)C2(F)CCCN2)[nH]n1 + [H]	103.8
C-F	O=C(Nc1cc(OC(CC(F)(F)F)C(=O)O)n[nH]1)[C]1CCCN1 + [F]	104.7
C-O	O=[C]C(CC(F)(F)F)Oc1cc(NC(=O)C2(F)CCCN2)[nH]n1 + [OH]	110.0
C-O	[O]C(CC(F)(F)F)C(=O)O + O=C(Nc1c[c]n[nH]1)C1(F)CCCN1	110.7
O-H	[O]C(=O)C(CC(F)(F)F)Oc1cc(NC(=O)C2(F)CCCN2)[nH]n1 + [H]	111.9
C-H	O=C(O)C(CC(F)(F)F)Oc1[c]c(NC(=O)C2(F)CCCN2)[nH]n1 + [H]	123.5
C-N	O=C(O)C(CC(F)(F)F)Oc1c[c][nH]n1 + [NH]C(=O)C1(F)CCCN1	124.0
C-F	O=C(O)C(C[C](F)F)Oc1cc(NC(=O)C2(F)CCCN2)[nH]n1 + [F]	127.0

## O=C(O)C(CS(=O)(=O)c1cnn(C(=O)O)c1C(F)S)c1nnsn1

bond	radicals formed	bond dissociation enthalpy (kcal/mol)
C-S	O=C(O)C(CS(=O)(=O)c1cnn(C(=O)O)c1[CH]F)c1nnsn1 + [SH]	63.5
C-S	[CH2]C(C(=O)O)c1nnsn1 + O=C(O)n1ncc([S](=O)=O)c1C(F)S	73.1
C-C	O=[C]O + O=C(O)n1ncc(S(=O)(=O)C[CH]c2nnsn2)c1C(F)S	77.2
C-C	O=C(O)[CH]c1nnsn1 + [CH2]S(=O)(=O)c1cnn(C(=O)O)c1C(F)S	79.1
C-H	O=C(O)[C](CS(=O)(=O)c1cnn(C(=O)O)c1C(F)S)c1nnsn1 + [H]	87.9
S-H	O=C(O)C(CS(=O)(=O)c1cnn(C(=O)O)c1C(F)[S])c1nnsn1 + [H]	88.2
C-S	O=C(O)C(C[S](=O)=O)c1nnsn1 + O=C(O)n1nc[c]c1C(F)S	89.0
C-H	O=C(O)C(CS(=O)(=O)c1cnn(C(=O)O)c1[C](F)S)c1nnsn1 + [H]	91.5
C-F	O=C(O)C(CS(=O)(=O)c1cnn(C(=O)O)c1[CH]S)c1nnsn1 + [F]	93.4
C-N	O=C(O)C(CS(=O)(=O)C1=C(C(F)S)[N]N=C1)c1nnsn1 + O=[C]O	98.3
C-C	O=C(O)[CH]CS(=O)(=O)c1cnn(C(=O)O)c1C(F)S + [c]1nnsn1	100.9
C-H	O=C(O)C([CH]S(=O)(=O)c1cnn(C(=O)O)c1C(F)S)c1nnsn1 + [H]	102.6
C-C	O=C(O)C(CS(=O)(=O)c1[c]n(C(=O)O)nc1)c1nnsn1 + F[CH]S	108.7
C-O	O=[C]C(CS(=O)(=O)c1cnn(C(=O)O)c1C(F)S)c1nnsn1 + [OH]	110.6
O-H	[O]C(=O)C(CS(=O)(=O)c1cnn(C(=O)O)c1C(F)S)c1nnsn1 + [H]	111.0
C-O	O=[C]n1ncc(S(=O)(=O)CC(C(=O)O)c2nnsn2)c1C(F)S + [OH]	113.8
O-H	[O]C(=O)n1ncc(S(=O)(=O)CC(C(=O)O)c2nnsn2)c1C(F)S + [H]	114.9
C-H	O=C(O)C(CS(=O)(=O)c1[c]nn(C(=O)O)c1C(F)S)c1nnsn1 + [H]	120.5

## O=C(O)C(Nc1ccccc1Cl)c1cncc2ccccc12

bond	radicals formed	bond dissociation enthalpy (kcal/mol)
C-N	O=C(O)[CH]c1cncc2ccccc12 + [NH]c1ccccc1Cl	61.7
C-C	O=[C]O + Clc1ccccc1N[CH]c1cncc2ccccc12	72.6
C-H	O=C(O)[C](Nc1ccccc1Cl)c1cncc2ccccc12 + [H]	76.8
C-C	O=C(O)[CH]Nc1ccccc1Cl + [c]1cncc2ccccc12	81.9
N-H	O=C(O)C([N]c1ccccc1Cl)c1cncc2ccccc12 + [H]	93.0
C-Cl	O=C(O)C(Nc1[c]cccc1)c1cncc2ccccc12 + [Cl]	97.3
C-N	[NH]C(C(=O)O)c1cncc2ccccc12 + Clc1[c]cccc1	104.9
C-H	O=C(O)C(Nc1ccccc1Cl)c1cn[c]c2ccccc12 + [H]	106.4
C-H	O=C(O)C(Nc1ccccc1Cl)c1[c]ncc2ccccc12 + [H]	108.4
C-O	O=[C]C(Nc1ccccc1Cl)c1cncc2ccccc12 + [OH]	109.9
C-H	O=C(O)C(Nc1ccccc1Cl)c1cncc2ccc[c]c12 + [H]	111.6
C-H	O=C(O)C(Nc1[c]cccc1Cl)c1cncc2ccccc12 + [H]	112.0
C-H	O=C(O)C(Nc1ccccc1Cl)c1cncc2cc[c]cc12 + [H]	112.7
C-H	O=C(O)C(Nc1ccccc1Cl)c1cncc2c[c]ccc12 + [H]	113.0
C-H	O=C(O)C(Nc1c[c]ccc1Cl)c1cncc2ccccc12 + [H]	113.1
C-H	O=C(O)C(Nc1ccccc1Cl)c1cncc2[c]cccc12 + [H]	113.4
C-H	O=C(O)C(Nc1cc[c]cc1Cl)c1cncc2ccccc12 + [H]	113.9
C-H	O=C(O)C(Nc1ccc[c]c1Cl)c1cncc2ccccc12 + [H]	114.0